Relaxed molecules, computed positions (nm). Atoms in the order of the SMILES, hydrogens last

25
C9H14O2
C -0.3736 -0.0779 0.0372
C -0.2473 -0.1388 -0.0203
C -0.1250 -0.1144 0.0641
O -0.1273 -0.0455 0.1639
C 0.0032 -0.1821 0.0193
C 0.1242 -0.0964 0.0504
C 0.1224 0.0320 -0.0293
O 0.0340 0.0554 -0.1094
C 0.2323 0.1280 -0.0039
C 0.2717 0.2194 -0.1177
C 0.1942 0.2747 -0.0038
H -0.3959 -0.1199 0.1352
H -0.3618 0.0295 0.0498
H -0.4585 -0.0961 -0.0284
H -0.2572 -0.2468 -0.0345
H -0.2244 -0.0980 -0.1191
H 0.0096 -0.2773 0.0726
H -0.0024 -0.2043 -0.0872
H 0.2176 -0.1488 0.0293
H 0.1260 -0.0696 0.1563
H 0.3092 0.0964 0.0650
H 0.3763 0.2445 -0.1261
H 0.2185 0.2030 -0.2102
H 0.2447 0.3379 0.0675
H 0.0896 0.2951 -0.0204

Bonds of each atom but hydrogen, with their lengths:
C1: C2 0.1515, H12 0.1089, H13 0.1088, H14 0.1088
C2: C1 0.1515, C3 0.1506, H15 0.1094, H16 0.1093
C3: C2 0.1506, O4 0.1213, C5 0.1517
O4: C3 0.1213
C5: C3 0.1517, C6 0.1515, H17 0.1093, H18 0.1089
C6: C5 0.1515, C7 0.1511, H19 0.1092, H20 0.1093
C7: C6 0.1511, O8 0.1216, C9 0.1481
O8: C7 0.1216
C9: C7 0.1481, C10 0.1512, C11 0.1516, H21 0.1080
C10: C9 0.1512, C11 0.1485, H22 0.1079, H23 0.1080
C11: C9 0.1516, C10 0.1485, H24 0.1078, H25 0.1079

Double bonds: C3=O4, C7=O8

SMILES: CCC(=O)CCC(=O)C1CC1


18
C6H9ClOS
C -0.1826 0.1489 -0.1794
S -0.0667 0.1499 -0.0422
O 0.0673 0.1719 -0.1023
C -0.0807 -0.0254 -0.0071
C 0.0120 -0.1193 -0.0770
C 0.0276 -0.0959 0.0714
C 0.1458 -0.0242 0.1222
C 0.2011 -0.0434 0.2416
Cl 0.1409 -0.1558 0.3587
H -0.2813 0.1197 -0.1439
H -0.1852 0.2503 -0.2185
H -0.1454 0.0799 -0.2548
H -0.1828 -0.0551 0.0130
H 0.0864 -0.0725 -0.1400
H -0.0267 -0.2144 -0.1105
H -0.0095 -0.1739 0.1363
H 0.1914 0.0497 0.0576
H 0.2887 0.0098 0.2751

Bonds of each atom but hydrogen, with their lengths:
C1: S2 0.1796, H10 0.1089, H11 0.1087, H12 0.1088
S2: C1 0.1796, O3 0.1485, C4 0.1793
O3: S2 0.1485
C4: S2 0.1793, C5 0.1493, C6 0.1512, H13 0.1082
C5: C4 0.1493, C6 0.1510, H14 0.1081, H15 0.1080
C6: C4 0.1512, C5 0.1510, C7 0.1473, H16 0.1080
C7: C6 0.1473, C8 0.1330, H17 0.1082
C8: C7 0.1330, Cl9 0.1731, H18 0.1078
Cl9: C8 0.1731

Double bonds: S2=O3, C7=C8

SMILES: C[S@](=O)[C@H]1C[C@H]1/C=C\Cl


20
C8H10OS
C -0.3184 -0.2499 0.1166
C -0.2532 -0.1797 0.0429
C -0.1771 -0.0993 -0.0467
C -0.0968 0.0002 -0.0060
C -0.0199 0.0824 -0.1008
C 0.0123 0.2260 -0.0673
C 0.1229 0.1260 -0.0731
S 0.2093 0.0909 0.0796
C 0.2254 -0.0863 0.0553
O 0.1136 0.1112 0.1912
H -0.3753 -0.3106 0.1824
H -0.1861 -0.1220 -0.1523
H -0.0864 0.0227 0.0994
H -0.0390 0.0610 -0.2051
H 0.0060 0.3005 -0.1451
H -0.0160 0.2578 0.0322
H 0.1909 0.1287 -0.1574
H 0.2829 -0.1040 -0.0356
H 0.1263 -0.1305 0.0481
H 0.2787 -0.1255 0.1415

Bonds of each atom but hydrogen, with their lengths:
C1: C2 0.1209, H11 0.1061
C2: C1 0.1209, C3 0.1424
C3: C2 0.1424, C4 0.1342, H12 0.1084
C4: C3 0.1342, C5 0.1472, H13 0.1083
C5: C4 0.1472, C6 0.1509, C7 0.1519, H14 0.1082
C6: C5 0.1509, C7 0.1492, H15 0.1079, H16 0.1082
C7: C5 0.1519, C6 0.1492, S8 0.1789, H17 0.1083
S8: C7 0.1789, C9 0.1796, O10 0.1484
C9: S8 0.1796, H18 0.1090, H19 0.1087, H20 0.1087
O10: S8 0.1484

Double bonds: C3=C4, S8=O10
Triple bond: C1#C2

SMILES: C#C/C=C/[C@H]1C[C@H]1[S@](C)=O


30
C14H12O3S
O -0.0209 0.1484 -0.1122
C 0.0703 0.1466 -0.0328
C 0.1274 0.0269 0.0298
C 0.0736 -0.0917 0.0005
O 0.1176 -0.2051 0.0591
C 0.0791 -0.3251 0.0028
C 0.0596 -0.4309 0.0905
C 0.0244 -0.5553 0.0397
C 0.0087 -0.5735 -0.0974
C 0.0295 -0.4667 -0.1838
C 0.0656 -0.3416 -0.1344
O 0.1348 0.2573 0.0094
C 0.0832 0.3815 -0.0424
C -0.0350 0.4292 0.0350
C -0.1672 0.4056 0.0090
C -0.2534 0.4635 0.1058
C -0.1847 0.5298 0.2036
S -0.0159 0.5221 0.1783
H 0.2102 0.0373 0.0981
H -0.0095 -0.1008 -0.0682
H 0.0717 -0.4144 0.1965
H 0.0089 -0.6380 0.1075
H -0.0188 -0.6703 -0.1366
H 0.0187 -0.4803 -0.2904
H 0.0847 -0.2594 -0.2017
H 0.0560 0.3680 -0.1468
H 0.1665 0.4506 -0.0346
H -0.1998 0.3470 -0.0757
H -0.3611 0.4565 0.1032
H -0.2245 0.5828 0.2885

Bonds of each atom but hydrogen, with their lengths:
O1: C2 0.1209
C2: O1 0.1209, C3 0.1467, O12 0.1349
C3: C2 0.1467, C4 0.1335, H19 0.1078
C4: C3 0.1335, O5 0.1350, H20 0.1082
O5: C4 0.1350, C6 0.1380
C6: O5 0.1380, C7 0.1388, C11 0.1388
C7: C6 0.1388, C8 0.1389, H21 0.1080
C8: C7 0.1389, C9 0.1392, H22 0.1081
C9: C8 0.1392, C10 0.1389, H23 0.1080
C10: C9 0.1389, C11 0.1393, H24 0.1080
C11: C6 0.1388, C10 0.1393, H25 0.1079
O12: C2 0.1349, C13 0.1441
C13: O12 0.1441, C14 0.1491, H26 0.1087, H27 0.1085
C14: C13 0.1491, C15 0.1368, S18 0.1718
C15: C14 0.1368, C16 0.1420, H28 0.1080
C16: C15 0.1420, C17 0.1367, H29 0.1080
C17: C16 0.1367, S18 0.1709, H30 0.1077
S18: C14 0.1718, C17 0.1709

Double bonds: O1=C2, C3=C4
Aromatic bonds: C6:C7, C6:C11, C7:C8, C8:C9, C9:C10, C10:C11, C14:C15, C14:S18, C15:C16, C16:C17, C17:S18

SMILES: O=C(/C=C/Oc1ccccc1)OCc1cccs1


28
C9H16O2Si
C 0.1835 0.3288 0.0135
C 0.1409 0.2031 -0.0052
C 0.0179 0.1535 0.0537
C -0.0310 0.0277 0.0424
C -0.1516 -0.0049 0.1223
O -0.1599 -0.1083 0.1864
C -0.2705 0.0890 0.1209
O -0.3721 0.0427 0.2048
Si 0.0483 -0.1122 -0.0583
C -0.0666 -0.2587 -0.0627
C 0.2108 -0.1602 0.0196
C 0.0728 -0.0544 -0.2346
H 0.2754 0.3643 -0.0305
H 0.1266 0.3985 0.0737
H 0.2002 0.1354 -0.0652
H -0.0341 0.2258 0.1160
H -0.2390 0.1893 0.1509
H -0.3051 0.0964 0.0171
H -0.3405 -0.0425 0.2381
H -0.0799 -0.3024 0.0361
H -0.1651 -0.2314 -0.1007
H -0.0253 -0.3347 -0.1294
H 0.2807 -0.0766 0.0238
H 0.2581 -0.2407 -0.0370
H 0.1948 -0.1955 0.1215
H -0.0225 -0.0238 -0.2781
H 0.1420 0.0290 -0.2446
H 0.1114 -0.1370 -0.2946

Bonds of each atom but hydrogen, with their lengths:
C1: C2 0.1340, H13 0.1079, H14 0.1083
C2: C1 0.1340, C3 0.1451, H15 0.1082
C3: C2 0.1451, C4 0.1354, H16 0.1087
C4: C3 0.1354, C5 0.1483, Si9 0.1897
C5: C4 0.1483, O6 0.1219, C7 0.1515
O6: C5 0.1219
C7: C5 0.1515, O8 0.1397, H17 0.1093, H18 0.1097
O8: C7 0.1397, H19 0.0968
Si9: C4 0.1897, C10 0.1862, C11 0.1865, C12 0.1871
C10: Si9 0.1862, H20 0.1088, H21 0.1090, H22 0.1092
C11: Si9 0.1865, H23 0.1091, H24 0.1092, H25 0.1090
C12: Si9 0.1871, H26 0.1091, H27 0.1088, H28 0.1091

Double bonds: C1=C2, C3=C4, C5=O6

SMILES: C=C/C=C(/C(=O)CO)[Si](C)(C)C


22
C6H10N2O4
C -0.1637 0.3959 -0.1294
O -0.0665 0.3048 -0.1822
C -0.0464 0.1964 -0.1060
O -0.1032 0.1747 -0.0015
N 0.0472 0.1161 -0.1650
C 0.0965 -0.0075 -0.1200
O 0.1789 -0.0664 -0.1876
N 0.0479 -0.0519 -0.0031
C 0.0902 -0.1796 0.0466
C 0.0108 -0.2159 0.1701
C 0.0446 -0.3479 0.2337
O -0.0742 -0.1419 0.2141
H -0.1318 0.4327 -0.0323
H -0.2599 0.3466 -0.1195
H -0.1691 0.4767 -0.2013
H 0.0864 0.1460 -0.2527
H -0.0233 0.0000 0.0466
H 0.1966 -0.1798 0.0717
H 0.0769 -0.2576 -0.0288
H -0.0218 -0.3661 0.3175
H 0.0357 -0.4283 0.1608
H 0.1480 -0.3468 0.2681

Bonds of each atom but hydrogen, with their lengths:
C1: O2 0.1433, H13 0.1086, H14 0.1085, H15 0.1083
O2: C1 0.1433, C3 0.1340
C3: O2 0.1340, O4 0.1209, N5 0.1367
O4: C3 0.1209
N5: C3 0.1367, C6 0.1405, H16 0.1006
C6: N5 0.1405, O7 0.1218, N8 0.1342
O7: C6 0.1218
N8: C6 0.1342, C9 0.1434, H17 0.1012
C9: N8 0.1434, C10 0.1512, H18 0.1093, H19 0.1093
C10: C9 0.1512, C11 0.1504, O12 0.1210
C11: C10 0.1504, H20 0.1085, H21 0.1089, H22 0.1090
O12: C10 0.1210

Double bonds: C3=O4, C6=O7, C10=O12

SMILES: COC(=O)NC(=O)NCC(C)=O


22
C10H8ClFO2
O -0.0309 -0.2391 -0.3166
C -0.0745 -0.2105 -0.2077
C -0.2196 -0.2391 -0.1754
F -0.2443 -0.2249 -0.0402
C 0.0096 -0.1452 -0.1007
C -0.0379 -0.0032 -0.0756
O -0.1275 0.0443 -0.1423
C 0.0296 0.0760 0.0308
C -0.0129 0.2073 0.0525
C 0.0472 0.2856 0.1497
C 0.1508 0.2317 0.2254
Cl 0.2261 0.3289 0.3466
C 0.1946 0.1016 0.2056
C 0.1335 0.0240 0.1079
H -0.2816 -0.1683 -0.2301
H -0.2435 -0.3410 -0.2053
H 0.1133 -0.1443 -0.1343
H 0.0031 -0.2023 -0.0079
H -0.0933 0.2463 -0.0081
H 0.0150 0.3871 0.1671
H 0.2752 0.0623 0.2658
H 0.1681 -0.0773 0.0927

Bonds of each atom but hydrogen, with their lengths:
O1: C2 0.1207
C2: O1 0.1207, C3 0.1514, C5 0.1509
C3: C2 0.1514, F4 0.1382, H15 0.1089, H16 0.1089
F4: C3 0.1382
C5: C2 0.1509, C6 0.1518, H17 0.1090, H18 0.1092
C6: C5 0.1518, O7 0.1214, C8 0.1488
O7: C6 0.1214
C8: C6 0.1488, C9 0.1397, C14 0.1394
C9: C8 0.1397, C10 0.1385, H19 0.1080
C10: C9 0.1385, C11 0.1392, H20 0.1079
C11: C10 0.1392, Cl12 0.1726, C13 0.1387
Cl12: C11 0.1726
C13: C11 0.1387, C14 0.1389, H21 0.1080
C14: C8 0.1394, C13 0.1389, H22 0.1081

Double bonds: O1=C2, C6=O7
Aromatic bonds: C8:C9, C8:C14, C9:C10, C10:C11, C11:C13, C13:C14

SMILES: O=C(CF)CC(=O)c1ccc(Cl)cc1


33
C15H15F3
C -0.2543 0.1938 -0.2850
C -0.1433 0.2267 -0.1960
C -0.0514 0.2546 -0.1228
C 0.0595 0.2849 -0.0319
C 0.0089 0.3050 0.1119
C -0.0143 0.1621 0.1593
C 0.1081 0.0843 0.1063
C 0.0780 -0.0607 0.0791
C 0.1324 -0.1610 0.1588
C 0.1030 -0.2950 0.1359
C 0.0180 -0.3296 0.0319
C -0.0133 -0.4729 0.0024
F 0.0482 -0.5154 -0.1092
F -0.1446 -0.4921 -0.0171
F 0.0245 -0.5548 0.1011
C -0.0374 -0.2306 -0.0490
C -0.0076 -0.0974 -0.0253
C 0.1560 0.1648 -0.0179
H -0.2190 0.1397 -0.3727
H -0.3277 0.1315 -0.2341
H -0.3045 0.2842 -0.3189
H 0.1117 0.3730 -0.0691
H -0.0799 0.3676 0.1166
H 0.0879 0.3522 0.1708
H -0.0248 0.1531 0.2674
H -0.1052 0.1230 0.1135
H 0.1864 0.0881 0.1821
H 0.1987 -0.1342 0.2400
H 0.1457 -0.3719 0.1986
H -0.1036 -0.2580 -0.1299
H -0.0511 -0.0206 -0.0882
H 0.2571 0.2015 -0.0010
H 0.1577 0.1042 -0.1081

Bonds of each atom but hydrogen, with their lengths:
C1: C2 0.1460, H19 0.1089, H20 0.1089, H21 0.1088
C2: C1 0.1460, C3 0.1208
C3: C2 0.1208, C4 0.1466
C4: C3 0.1466, C5 0.1538, C18 0.1547, H22 0.1090
C5: C4 0.1538, C6 0.1523, H23 0.1087, H24 0.1093
C6: C5 0.1523, C7 0.1544, H25 0.1090, H26 0.1090
C7: C6 0.1544, C8 0.1506, C18 0.1556, H27 0.1090
C8: C7 0.1506, C9 0.1392, C17 0.1399
C9: C8 0.1392, C10 0.1391, H28 0.1082
C10: C9 0.1391, C11 0.1387, H29 0.1080
C11: C10 0.1387, C12 0.1496, C16 0.1393
C12: C11 0.1496, F13 0.1343, F14 0.1341, F15 0.1337
F13: C12 0.1343
F14: C12 0.1341
F15: C12 0.1337
C16: C11 0.1393, C17 0.1385, H30 0.1081
C17: C8 0.1399, C16 0.1385, H31 0.1084
C18: C4 0.1547, C7 0.1556, H32 0.1089, H33 0.1087

Triple bond: C2#C3
Aromatic bonds: C8:C9, C8:C17, C9:C10, C10:C11, C11:C16, C16:C17

SMILES: CC#C[C@H]1CC[C@@H](c2ccc(C(F)(F)F)cc2)C1